Computed enthalpies of homolysis of CC(=O)C1CCCC(F)C1 (gas phase, 298.15 K, machine-learned potential, ±0.5 kcal/mol)

{"bond": "C-F", "radicals_formed": "CC(=O)C1C[CH]CCC1 + [F]", "enthalpy_of_homolysis_kcal_per_mol": 115.6}
{"bond": "C-H", "radicals_formed": "CC(=O)C1[CH]C(F)CCC1 + [H]", "enthalpy_of_homolysis_kcal_per_mol": 100.9}
{"bond": "C-H", "radicals_formed": "CC(=O)C1CC[CH]C(F)C1 + [H]", "enthalpy_of_homolysis_kcal_per_mol": 100.3}
{"bond": "C-H", "radicals_formed": "CC(=O)C1[CH]CCC(F)C1 + [H]", "enthalpy_of_homolysis_kcal_per_mol": 99.7}
{"bond": "C-H", "radicals_formed": "CC(=O)C1C[CH]CC(F)C1 + [H]", "enthalpy_of_homolysis_kcal_per_mol": 99.5}
{"bond": "C-H", "radicals_formed": "CC(=O)C1CCC[C](F)C1 + [H]", "enthalpy_of_homolysis_kcal_per_mol": 99.2}
{"bond": "C-H", "radicals_formed": "[CH2]C(=O)C1CCCC(F)C1 + [H]", "enthalpy_of_homolysis_kcal_per_mol": 96.1}
{"bond": "C-H", "radicals_formed": "CC(=O)[C]1CCCC(F)C1 + [H]", "enthalpy_of_homolysis_kcal_per_mol": 89.7}
{"bond": "C-C", "radicals_formed": "[CH3] + O=[C]C1CCCC(F)C1", "enthalpy_of_homolysis_kcal_per_mol": 84.4}
{"bond": "C-C", "radicals_formed": "C[C]=O + FC1C[CH]CCC1", "enthalpy_of_homolysis_kcal_per_mol": 82.4}